Electron affinities of radicals (computed, isolated molecules, 298.15 K, machine-learned potential, ±0.5 kcal/mol)

| radical | anion | electron affinity (kcal/mol) |
| --- | --- | --- |
| C#CCNC(=O)[C](C)N | C#CCNC(=O)[C-](C)N | 22.4 |
| COC(=O)[CH]CCCCN(C)C | COC(=O)[CH-]CCCCN(C)C | 38.4 |
| CC(C)(C)[C]1CCC1=O | CC(C)(C)[C-]1CCC1=O | 39.7 |
| NC1NC(=O)[C]1C1CCC1 | NC1NC(=O)[C-]1C1CCC1 | 40.9 |
| [CH2]C(=O)NC1SC1CC | [CH2-]C(=O)NC1SC1CC | 43.4 |
| CC(C)(C)C1C[CH]C1=O | CC(C)(C)C1C[CH-]C1=O | 44.2 |
| CSC(CN)C[S] | CSC(CN)C[S-] | 55.0 |
| [CH2]S(=O)(=O)c1cccc(C(F)(F)F)n1 | [CH2-]S(=O)(=O)c1cccc(C(F)(F)F)n1 | 61.5 |
| NC1[N]C(=O)C1C1CCC1 | NC1[N-]C(=O)C1C1CCC1 | 67.6 |
| C[N]C(=O)NC[N+](=O)[O-] | C[N-]C(=O)NC[N+](=O)[O-] | 68.2 |
| [C]#CC1CCCCC1CC | [C-]#CC1CCCCC1CC | 69.2 |
| C#CC[N]C(=O)C(C)N | C#CC[N-]C(=O)C(C)N | 72.0 |
| O=C(O)CC(=O)[CH]CO | O=C(O)CC(=O)[CH-]CO | 74.5 |
| CNC(=O)[N]C[N+](=O)[O-] | CNC(=O)[N-]C[N+](=O)[O-] | 75.5 |
| [C]#CCNC(=O)C(C)N | [C-]#CCNC(=O)C(C)N | 77.3 |
| [C]#Cc1cscc1[N+](=O)[O-] | [C-]#Cc1cscc1[N+](=O)[O-] | 81.4 |
| O=C(O)[CH]C(=O)CCO | O=C(O)[CH-]C(=O)CCO | 82.7 |
| [O]C(=O)CC(=O)CCO | O=C([O-])CC(=O)CCO | 97.8 |